# Reaction enthalpies from bond strengths, computed (isolated molecules, 298.15 K, bond dissociation enthalpies in kJ/mol, from a machine-learned potential, ±2 kJ/mol)

C=CC(N)C(=O)OCS(C)(=O)=O + ClCl -> C=CC(N)C(=O)OC(Cl)S(C)(=O)=O + Cl; broken C-H in C=CC(N)C(=O)OCS(C)(=O)=O 417.5, Cl-Cl in ClCl 242.0; formed C-Cl in C=CC(N)C(=O)OC(Cl)S(C)(=O)=O 334.4, H-Cl in Cl 431.1; ΔH 659.5 - 765.5 = -106.0 kJ/mol

C=CCOC(=O)C(C)N + N -> C=CN + COC(=O)C(C)N; broken C-C in C=CCOC(=O)C(C)N 416.6, N-H in N 448.6; formed C-N in C=CN 427.3, C-H in COC(=O)C(C)N 416.0; ΔH 865.2 - 843.3 = 21.9 kJ/mol